Conformers of C[Si](C)(C)[C@@H]1C[C@H]2CCCC[C@@]2(CC2CCCCCC2)C1 (calculated, isolated molecules, atoms numbered as in the SMILES, hydrogens last, from a machine-learned potential, ±0.4 kJ/mol)

| conformer | shape | relative energy (kJ/mol) |
| --- | --- | --- |
| 1 | C1-Si2-C5-C6 -64°; C11-C12-C13-C14 45°; C12-C13-C14-C15 59°; C6 on C7 axial; C13 on C12 axial; C21 on C12 equatorial | 0.0 |
| 2 | C1-Si2-C5-C6 176°; C11-C12-C13-C14 -176°; C12-C13-C14-C15 -131°; C6 on C7 axial; C13 on C12 axial; C21 on C12 equatorial | 6.2 |
| 3 | C1-Si2-C5-C6 -64°; C11-C12-C13-C14 45°; C12-C13-C14-C15 -165°; C6 on C7 axial; C13 on C12 axial; C21 on C12 equatorial | 6.6 |
| 4 | C1-Si2-C5-C6 177°; C11-C12-C13-C14 91°; C12-C13-C14-C15 171°; C6 on C7 axial; C13 on C12 axial; C21 on C12 equatorial | 7.4 |
| 5 | C1-Si2-C5-C6 61°; C11-C12-C13-C14 174°; C12-C13-C14-C15 -97° | 11.9 |